Reaction energies, computed (isolated molecules, 298.15 K, ±3 kJ/mol)

reaction: type; reaction enthalpy (kJ/mol); ΔG (kJ/mol)
N#CC(O)(C#N)C(=O)c1ccco1 ⇌ N#CC(=O)C(=O)c1ccco1 + C#N: reverse of the addition of hydrogen cyanide to the carbonyl group; 56; 8
N#CC(=NO)C(=O)c1ccco1 + O ⇌ N#CC(=O)C(=O)c1ccco1 + NO: reverse of the oxime formation; 70; 63
COC1(Cl)CCCCC1c1ccccc1 + Cl ⇌ COC1CCCCC1c1ccccc1 + ClCl: reverse of the chlorination of a saturated carbon; 146; 139
COC1CCCCC1c1cccc([N+](=O)[O-])c1 + O ⇌ COC1CCCCC1c1ccccc1 + O[N+](=O)[O-]: reverse of the nitration of the aromatic ring with nitric acid; 133; 126
COc1nc(S(C)(=O)=O)oc1Cl + Cl ⇌ COc1coc(S(C)(=O)=O)n1 + ClCl: reverse of the chlorination of the aromatic ring; 100; 100
CS(=O)(=O)c1nc(OCCl)co1 + Cl ⇌ COc1coc(S(C)(=O)=O)n1 + ClCl: reverse of the chlorination of a saturated carbon; 123; 120